# Isomers of C6H12, calculated (isolated molecules, 298.15 K, from a machine-learned potential, ±0.3 kcal/mol)

isomer: relative enthalpy (kcal/mol)
C/C=C/C(C)C: 0.0
C=CC(C)(C)C: 0.2
C=C(C)CCC: 0.5
C/C=C/CCC: 1.5
CC/C=C/CC: 1.9
C=CCC(C)C: 2.0
C=CCCCC: 3.9
CCC1CCC1 (ethylcyclobutane): 7.6